**Reaction enthalpies from bond strengths (computed, isolated molecules, 298.15 K, bond dissociation enthalpies in kJ/mol, from a machine-learned potential, ±2 kJ/mol)**

C=CCOC(=O)CBr + hydrogen peroxide, OO → C=C(O)COC(=O)CBr + water, O: ΔH -297.0 kJ/mol
  broken: C-H in C=CCOC(=O)CBr 459.7, O-O in hydrogen peroxide, OO 209.5
  formed: C-O in C=C(O)COC(=O)CBr 469.8, H-O in water, O 496.4